Reaction thermochemistry (calculated, isolated molecules, 298.15 K, ±3 kJ/mol)

reaction                                                     type                                                reaction enthalpy (kJ/mol)  Gibbs energy of reaction (kJ/mol)  log10 K
N#CCC#CCC=O + C#N ⇌ N#CCC#CCC(O)C#N                          addition of hydrogen cyanide to the carbonyl group  -61                         -12                                2.1
N#CCC#CCC=O + [H][H] ⇌ N#CCC#CCCO                            hydrogenation of the C=O bond                       -82                         -44                                7.7
N#CCC#CCC=O + [H][H] ⇌ N#CCC=CCC=O                           hydrogenation of the C#C bond to C=C                -181                        -141                               24.7
N#CCC#CCC=O + CO ⇌ COC(O)CC#CCC#N                            addition of methanol to the carbonyl group          -58                         -3                                 0.4
CC(=O)CC1C=C1C(F)F + ClCl ⇌ CC(=O)CC1C=C1C(F)(F)Cl + Cl      chlorination of a saturated carbon                  -121                        -119                               20.8
CC(=O)CC1C=C1C(F)F + O ⇌ CC(O)(O)CC1C=C1C(F)F                hydration of the carbonyl group                     -26                         26                                 -4.5
CC(=O)CC1C=C1C(F)F + ClCl ⇌ CC(=O)CC1(Cl)C=C1C(F)F + Cl      chlorination of a saturated carbon                  -138                        -134                               23.5
CC(=O)CC1C=C1C(F)F + BrBr ⇌ CC(=O)CC1C(Br)C1(Br)C(F)F        addition of bromine to the C=C bond                 -205                        -153                               26.8
C=CC(CC#N)NC=C[SiH3] + Cl ⇌ C=CC(CC#N)NCC([SiH3])Cl          addition of hydrogen chloride to the C=C bond       -20                         23                                 -4.0
C=CC(CC#N)NC=C[SiH3] + O ⇌ C=CC(CC#N)NC(O)C[SiH3]            addition of water to the C=C bond                   -39                         7                                  -1.2
C=CC(CC#N)NC=C[SiH3] + ClCl ⇌ C=CC(Cl)(CC#N)NC=C[SiH3] + Cl  chlorination of a saturated carbon                  -129                        -128                               22.5
C=CC(CC#N)NC=C[SiH3] + C ⇌ C=CC + N#CCCNC=C[SiH3]            exchange of groups with methane                     15                          5                                  -0.8